**Computed bond lengths and angles (isolated molecules, atoms numbered as in the SMILES, hydrogens last)**

**CC(=O)c1ccc(ON=O)cc1**

bond: length (Å)
C1-C2: 1.508
C2=O3: 1.215
C2-C4: 1.494
C4:C5: 1.396
C5:C6: 1.385
C6:C7: 1.392
C7-O8: 1.378
O8-N9: 1.480
N9=O10: 1.158
C7:C11: 1.388
C11:C12: 1.388
C12:C4: 1.395

angle: value (degrees)
C1-C2-O3: 121.0
C1-C2-C4: 118.5
O3-C2-C4: 120.5
C2-C4-C5: 118.4
C2-C4-C12: 122.3
C5-C4-C12: 119.3
C4-C5-C6: 120.8
C5-C6-C7: 119.0
C6-C7-O8: 121.6
C6-C7-C11: 121.3
O8-C7-C11: 117.1
C7-O8-N9: 110.8
O8-N9-O10: 109.8
C7-C11-C12: 119.2

**CC(=O)c1ccc(S(C)(=O)=O)cc1**

bond: length (Å)
C1-C2: 1.506
C2=O3: 1.213
C2-C4: 1.500
C4:C5: 1.397
C5:C6: 1.386
C6:C7: 1.394
C7-S8: 1.769
S8-C9: 1.767
S8=O10: 1.432
S8=O11: 1.433
C7:C12: 1.389
C12:C13: 1.391
C13:C4: 1.395

angle: value (degrees)
C1-C2-O3: 121.3
C1-C2-C4: 118.6
O3-C2-C4: 120.1
C2-C4-C5: 118.2
C2-C4-C13: 122.0
C5-C4-C13: 119.9
C4-C5-C6: 120.3
C5-C6-C7: 119.1
C6-C7-S8: 119.3
C6-C7-C12: 121.5
S8-C7-C12: 119.2
C7-S8-C9: 103.1
C7-S8-O10: 108.0
C7-S8-O11: 107.9

**CC(=O)c1ccc([S@](C)=O)cc1**

bond: length (Å)
C1-C2: 1.507
C2=O3: 1.214
C2-C4: 1.497
C4:C5: 1.399
C5:C6: 1.384
C6:C7: 1.394
C7-S8: 1.792
S8-C9: 1.801
S8=O10: 1.480
C7:C11: 1.385
C11:C12: 1.392
C12:C4: 1.394

angle: value (degrees)
C1-C2-O3: 121.1
C1-C2-C4: 118.5
O3-C2-C4: 120.3
C2-C4-C5: 118.3
C2-C4-C12: 122.1
C5-C4-C12: 119.7
C4-C5-C6: 120.3
C5-C6-C7: 119.2
C6-C7-S8: 120.5
C6-C7-C11: 121.4
S8-C7-C11: 118.1
C7-S8-C9: 95.7
C7-S8-O10: 107.1
C9-S8-O10: 106.3

**CC(=O)c1ccc(S)cc1**

bond: length (Å)
C1-C2: 1.508
C2=O3: 1.215
C2-C4: 1.492
C4:C5: 1.397
C5:C6: 1.384
C6:C7: 1.398
C7-S8: 1.759
C7:C9: 1.395
C9:C10: 1.388
C10:C4: 1.395

angle: value (degrees)
C1-C2-O3: 120.9
C1-C2-C4: 118.5
O3-C2-C4: 120.6
C2-C4-C5: 118.6
C2-C4-C10: 122.5
C5-C4-C10: 118.9
C4-C5-C6: 120.8
C5-C6-C7: 120.0
C6-C7-S8: 122.7
C6-C7-C9: 119.6
S8-C7-C9: 117.7
C7-C9-C10: 120.0
C9-C10-C4: 120.7